Electron affinities of radicals (calculated, gas phase, 298.15 K, ±0.6 kcal/mol):

radical: anion, electron affinity (kcal/mol)
- [C]#CC1CCC(=O)C(N)C1: [C-]#CC1CCC(=O)C(N)C1, 76.6
- C#CC1C[CH]C(=O)C(N)C1: C#CC1C[CH-]C(=O)C(N)C1, 48.4
- C#CC1CCC(=O)[C](N)C1: C#CC1CCC(=O)[C-](N)C1, 28.0
- C#CC1CCC(=O)C([NH])C1: C#CC1CCC(=O)C([NH-])C1, 29.2
- [C]#CC1CCC(=O)C(NC(C)=O)C1: [C-]#CC1CCC(=O)C(NC(C)=O)C1, 79.7
- C#CC1C[CH]C(=O)C(NC(C)=O)C1: C#CC1C[CH-]C(=O)C(NC(C)=O)C1, 51.5
- C#CC1CCC(=O)[C](NC(C)=O)C1: C#CC1CCC(=O)[C-](NC(C)=O)C1, 42.5
- C#CC1CCC(=O)C([N]C(C)=O)C1: C#CC1CCC(=O)C([N-]C(C)=O)C1, 72.8
- C#CC1CCC(=O)C(NC([CH2])=O)C1: C#CC1CCC(=O)C(NC([CH2-])=O)C1, 39.4